**Computed bonds broken and formed (isolated molecules, 298.15 K, bond dissociation enthalpies in kJ/mol, ±2 kJ/mol)**

CN(C)C=Cc1ccc(C#N)cc1 + hydrogen chloride, Cl → N#Cc1ccc(Cl)cc1 + C=CN(C)C
Broken: C-C in CN(C)C=Cc1ccc(C#N)cc1 501, Cl-H in hydrogen chloride, Cl 431
Formed: C-Cl in N#Cc1ccc(Cl)cc1 404, C-H in C=CN(C)C 471
ΔH = 932 - 875 = 57 kJ/mol

N#Cc1ccc(-c2cc(C#N)n[nH]2)cc1 + hydrogen sulfide, S → N#Cc1cc(S)[nH]n1 + benzonitrile, N#Cc1ccccc1
Broken: C-C in N#Cc1ccc(-c2cc(C#N)n[nH]2)cc1 526, S-H in hydrogen sulfide, S 380
Formed: C-S in N#Cc1cc(S)[nH]n1 396, C-H in benzonitrile, N#Cc1ccccc1 473
ΔH = 906 - 869 = 37 kJ/mol

C=CCC(CBr)=NC + hydrogen chloride, Cl → C=CCC(=NC)C(Cl)Br + hydrogen, [H][H]
Broken: C-H in C=CCC(CBr)=NC 374, Cl-H in hydrogen chloride, Cl 431
Formed: C-Cl in C=CCC(=NC)C(Cl)Br 294, H-H in hydrogen, [H][H] 435
ΔH = 805 - 729 = 76 kJ/mol

N#CCC(=O)CC(O)c1ccco1 + methane, C → CC(=O)CC(O)c1ccco1 + acetonitrile, CC#N
Broken: C-C in N#CCC(=O)CC(O)c1ccco1 315, C-H in methane, C 438
Formed: C-C in CC(=O)CC(O)c1ccco1 360, C-H in acetonitrile, CC#N 403
ΔH = 753 - 763 = -10 kJ/mol